# Calculated bonds broken and formed (gas phase, 298.15 K, bond dissociation enthalpies in kJ/mol, machine-learned potential, ±2 kJ/mol)

COC1CCCC1OC + F (hydrogen fluoride) -> CF (fluoromethane) + COC1CCCC1O: ΔH 12 kJ/mol
  broken: C-O in COC1CCCC1OC 339, F-H in F (hydrogen fluoride) 570
  formed: C-F in CF (fluoromethane) 461, O-H in COC1CCCC1O 436